Heats of reaction, computed (gas phase, 298.15 K, from a machine-learned potential, ±0.03 eV)

reaction: reaction enthalpy (eV); ΔG (eV); log10 K
CCC1CCCC(F)C1 + ClCl (chlorine) = CCC1CCC(Cl)C(F)C1 + Cl (hydrogen chloride): -1.306; -1.283; 21.7
CCC1CCCC(F)C1 + ClCl (chlorine) = FC1CCCC(CCCl)C1 + Cl (hydrogen chloride): -1.261; -1.227; 20.7
C=Cc1ccc2cc(OC(C)=O)oc2c1 + [H][H] (hydrogen) = CCc1ccc2cc(OC(C)=O)oc2c1: -1.213; -0.841; 14.2
C=Cc1ccc2cc(OC(C)=O)oc2c1 + O[N+](=O)[O-] (nitric acid) = C=Cc1cc([N+](=O)[O-])c2cc(OC(C)=O)oc2c1 + O (water): -1.308; -1.244; 21.0
C=CCOC(=O)C(N)C1CC1 + ClCl (chlorine) = C=CCOC(=O)C(N)(Cl)C1CC1 + Cl (hydrogen chloride): -1.442; -1.384; 23.4
C=CCOC(=O)C(N)C1CC1 + [H][H] (hydrogen) = C=CCOC(=O)C(N)C(C)C: -1.654; -1.307; 22.1
C=CN(C)CNC(C)=O + ClCl (chlorine) = C=CN(CCl)CNC(C)=O + Cl (hydrogen chloride): -1.413; -1.377; 23.3
C=CN(C)CNC(C)=O + O (water) = C=CN(C)CN + CC(=O)O (acetic acid): 0.223; 0.175; -3.0
COc1ccc(CC(=O)Oc2ccccc2)cc1 + C (methane) = CCc1ccc(OC)cc1 + O=COc1ccccc1: 0.415; 0.279; -4.7
COc1ccc(CC(=O)Oc2ccccc2)cc1 + ClCl (chlorine) = COc1ccc(CC(=O)Oc2ccccc2Cl)cc1 + Cl (hydrogen chloride): -1.250; -1.203; 20.3
CN(C)c1cc(C(C)(C)C)on1 + ClCl (chlorine) = CN(C)c1cc(C(C)(C)CCl)on1 + Cl (hydrogen chloride): -1.218; -1.186; 20.1
CN(C)c1cc(C(C)(C)C)on1 + C (methane) = CC (ethane) + CC(C)c1cc(N(C)C)no1: 0.223; 0.164; -2.8
COC(=O)C1CCCCC1=O + O (water) = COC(=O)C1CCCCC1(O)O: -0.469; 0.074; -1.2
COC(=O)C1CCCCC1=O + O (water) = CO (methanol) + O=C(O)C1CCCCC1=O: 0.212; 0.183; -3.1
CC(=O)Oc1c(O)cccc1N(C)C + ClCl (chlorine) = CC(=O)Oc1c(O)cccc1N(C)CCl + Cl (hydrogen chloride): -1.449; -1.429; 24.2
CC(=O)Oc1c(O)cccc1N(C)C + O[N+](=O)[O-] (nitric acid) = CC(=O)Oc1c(O)ccc([N+](=O)[O-])c1N(C)C + O (water): -1.124; -1.066; 18.0